Calculated bonds broken and formed (gas phase, 298.15 K, bond dissociation enthalpies in kcal/mol, from a machine-learned potential, ±0.6 kcal/mol)

Cc1ncc(-c2ccccc2)cn1 + C -> Cc1ccccc1 + Cc1ncccn1; broken C-C in Cc1ncc(-c2ccccc2)cn1 119.8, C-H in C 104.7; formed C-C in Cc1ccccc1 103.0, C-H in Cc1ncccn1 114.6; ΔH 224.5 - 217.6 = 6.9 kcal/mol

CC(=O)OCS(=O)(=O)NCC(C)(C)C + CCl -> COC(C)=O + CC(C)(C)CNS(=O)(=O)CCl; broken O-C in CC(=O)OCS(=O)(=O)NCC(C)(C)C 87.4, C-Cl in CCl 83.6; formed O-C in COC(C)=O 87.2, C-Cl in CC(C)(C)CNS(=O)(=O)CCl 82.3; ΔH 171.0 - 169.5 = 1.5 kcal/mol

O=Cc1cccnc1C=O + S -> O=Cc1cccnc1S + C=O; broken C-C in O=Cc1cccnc1C=O 90.4, S-H in S 90.9; formed C-S in O=Cc1cccnc1S 84.7, C-H in C=O 88.1; ΔH 181.3 - 172.8 = 8.5 kcal/mol

O=CCC(=S)CF + O -> O=CO + CC(=S)CF; broken C-C in O=CCC(=S)CF 63.4, O-H in O 118.6; formed C-O in O=CO 109.2, C-H in CC(=S)CF 82.8; ΔH 182.0 - 192.0 = -10.0 kcal/mol